Enthalpies of isomers of C8H13ClN2O3S (calculated, isolated molecules, 298.15 K, ±0.2 kcal/mol)

{"isomer": "COC(=O)[C@@H]1C[C@@H](N)[C@H](SC(N)=O)[C@H]1Cl", "delta_h_relative_to_the_lowest_isomer_listed_kcal_per_mol": 0.0}
{"isomer": "COC(=O)[C@@H]1C[C@H](N)[C@@H](SC(N)=O)[C@@H]1Cl", "delta_h_relative_to_the_lowest_isomer_listed_kcal_per_mol": 0.5}
{"isomer": "COC(=O)[C@@H]1C[C@@H](N)[C@@H](SC(N)=O)[C@@H]1Cl", "delta_h_relative_to_the_lowest_isomer_listed_kcal_per_mol": 1.3}
{"isomer": "COC(=O)[C@@H]1C[C@@H](N)[C@@H](SC(N)=O)[C@H]1Cl", "delta_h_relative_to_the_lowest_isomer_listed_kcal_per_mol": 1.7}